Calculated vibrations (isolated molecules, harmonic)

NCCSSC[SiH3], C3H11NS2Si

Vibrational wavenumbers, cm⁻¹: 30, 58, 92, 130, 141, 182, 199, 228, 259, 334, 478, 520, 527, 556, 654, 740, 783, 823, 836, 870, 914, 938, 960, 968, 1023, 1089, 1093, 1148, 1156, 1231, 1301, 1387, 1392, 1441, 1454, 1503, 1669, 2259, 2265, 2268, 3038, 3046, 3047, 3088, 3105, 3110, 3490, 3576
Zero-point energy: 367.2 kJ/mol
Entropy at 298.15 K (vibrations below 60 cm^-1 counted as 60): 432.3 J/(mol K)
Rotational constants (GHz): 2.227, 0.795, 0.652

NCSSCC1CCC1, C6H13NS2

Vibrational wavenumbers, cm⁻¹: 42, 65, 97, 109, 154, 160, 206, 260, 356, 369, 396, 412, 524, 620, 636, 722, 773, 794, 848, 854, 884, 911, 939, 966, 987, 1043, 1098, 1130, 1137, 1147, 1200, 1212, 1255, 1257, 1266, 1271, 1284, 1300, 1311, 1381, 1391, 1458, 1475, 1484, 1491, 1517, 1672, 3030, 3051, 3052, 3061, 3069, 3070, 3098, 3112, 3118, 3134, 3137, 3494, 3582
Zero-point energy: 495.7 kJ/mol
Entropy at 298.15 K (vibrations below 60 cm^-1 counted as 60): 434.9 J/(mol K)
Rotational constants (GHz): 1.775, 0.724, 0.611

NCSSC[C@H]1CO1, C4H9NOS2

Vibrational wavenumbers, cm⁻¹: 37, 59, 100, 126, 169, 198, 265, 358, 374, 401, 471, 526, 626, 720, 788, 853, 863, 875, 905, 957, 1095, 1102, 1138, 1151, 1165, 1182, 1226, 1267, 1293, 1306, 1394, 1436, 1461, 1475, 1533, 1671, 3054, 3064, 3114, 3115, 3140, 3143, 3210, 3503, 3593
Zero-point energy: 355.9 kJ/mol
Entropy at 298.15 K (vibrations below 60 cm^-1 counted as 60): 413.6 J/(mol K)
Rotational constants (GHz): 2.051, 1.008, 0.821